## Bond dissociation enthalpy by substituent, computed (gas phase, 298.15 K, ±2 kJ/mol)

substituent,molecule,product,bond dissociation enthalpy (kJ/mol)
2-hydroxyethyl,CCC(C)CCO,[CH2]C + C[CH]CCO,359.7
trifluoromethyl,CCC(C)C(F)(F)F,[CH2]C + C[CH]C(F)(F)F,374.2
chloromethyl,CCC(C)CCl,[CH2]C + C[CH]CCl,360.7
bromo,CCC(C)Br,[CH2]C + C[CH]Br,371.7
propargyl,C#CCC(C)CC,C#CC[CH]C + [CH2]C,369.5
methylthio,CCC(C)SC,[CH2]C + C[CH]SC,339.9
hydroxy,CCC(C)O,[CH2]C + C[CH]O,358.7
4-(trifluoromethyl)phenyl,CCC(C)c1ccc(C(F)(F)F)cc1,[CH2]C + C[CH]c1ccc(C(F)(F)F)cc1,317.8
dimethylphosphino,CCC(C)P(C)C,[CH2]C + C[CH]P(C)C,344.6
carboxy,CCC(C)C(=O)O,[CH2]C + C[CH]C(=O)O,340.7
methoxycarbonyl,CCC(C)C(=O)OC,[CH2]C + C[CH]C(=O)OC,341.8
vinyl,C=CC(C)CC,C=C[CH]C + [CH2]C,305.9
nitro,CCC(C)[N+](=O)[O-],[CH2]C + C[CH][N+](=O)[O-],363.3
mercapto,CCC(C)S,[CH2]C + C[CH]S,346.6
hydroxymethyl,CCC(C)CO,[CH2]C + C[CH]CO,364.3
2-oxopropyl,CCC(C)CC(C)=O,[CH2]C + C[CH]CC(C)=O,364.1
chloro,CCC(C)Cl,[CH2]C + C[CH]Cl,367.5
benzyl,CCC(C)Cc1ccccc1,[CH2]C + C[CH]Cc1ccccc1,366.1
isopropenyl,C=C(C)C(C)CC,C=C(C)[CH]C + [CH2]C,311.7
4-methylphenyl,CCC(C)c1ccc(C)cc1,[CH2]C + C[CH]c1ccc(C)cc1,317.4
phenoxy,CCC(C)Oc1ccccc1,[CH2]C + C[CH]Oc1ccccc1,361.1
4-pyridyl,CCC(C)c1ccncc1,[CH2]C + C[CH]c1ccncc1,321.0
2-thienyl,CCC(C)c1cccs1,[CH2]C + C[CH]c1cccs1,307.6
formyl,CCC(C)C=O,[CH2]C + C[CH]C=O,325.5
cyclopropyl,CCC(C)C1CC1,[CH2]C + C[CH]C1CC1,357.4
methylsulfonyl,CCC(C)S(C)(=O)=O,[CH2]C + C[CH]S(C)(=O)=O,371.7
methoxymethyl,CCC(C)COC,[CH2]C + C[CH]COC,367.4
acetamido,CCC(C)NC(C)=O,[CH2]C + C[CH]NC(C)=O,346.5
4-methoxyphenyl,CCC(C)c1ccc(OC)cc1,[CH2]C + C[CH]c1ccc(OC)cc1,317.0
H,butane (CCCC),[CH2]C + [CH2]C,368.4
4-aminophenyl,CCC(C)c1ccc(N)cc1,[CH2]C + C[CH]c1ccc(N)cc1,314.8
phenyl,CCC(C)c1ccccc1,[CH2]C + C[CH]c1ccccc1,318.0
tert-butyl,CCC(C)C(C)(C)C,[CH2]C + C[CH]C(C)(C)C,353.3
carbamoyl,CCC(C)C(N)=O,[CH2]C + C[CH]C(N)=O,344.1
carboxymethyl,CCC(C)CC(=O)O,[CH2]C + C[CH]CC(=O)O,364.8
silyl,CCC(C)[SiH3],[CH2]C + C[CH][SiH3],348.2
dimethylamino,CCC(C)N(C)C,[CH2]C + C[CH]N(C)C,333.1
trimethylsilyl,CCC(C)[Si](C)(C)C,[CH2]C + C[CH][Si](C)(C)C,346.9
4-fluorophenyl,CCC(C)c1ccc(F)cc1,[CH2]C + C[CH]c1ccc(F)cc1,318.5
propynyl,CC#CC(C)CC,CC#C[CH]C + [CH2]C,322.4

substituent,molecule,product,bond dissociation enthalpy (kJ/mol)
chloro,C=CC(N)C(=O)OCCl,C=C[CH]N + O=[C]OCCl,299.9
hydroxymethyl,C=CC(N)C(=O)OCCO,C=C[CH]N + O=[C]OCCO,296.7
isopropyl,C=CC(N)C(=O)OCC(C)C,C=C[CH]N + CC(C)CO[C]=O,295.8
hydroxy,C=CC(N)C(=O)OCO,C=C[CH]N + O=[C]OCO,300.2
cyano,C=CC(N)C(=O)OCC#N,C=C[CH]N + N#CCO[C]=O,304.6
methylthio,C=CC(N)C(=O)OCSC,C=C[CH]N + CSCO[C]=O,293.6
aminomethyl,C=CC(N)C(=O)OCCN,C=C[CH]N + NCCO[C]=O,295.5
formyl,C=CC(N)C(=O)OCC=O,C=C[CH]N + O=[C]OCC=O,301.9
H,C=CC(N)C(=O)OC,C=C[CH]N + CO[C]=O,296.9
tert-butyl,C=CC(N)C(=O)OCC(C)(C)C,C=C[CH]N + CC(C)(C)CO[C]=O,295.9
benzyl,C=CC(N)C(=O)OCCc1ccccc1,C=C[CH]N + O=[C]OCCc1ccccc1,297.1
amino,C=CC(N)C(=O)OCN,C=C[CH]N + NCO[C]=O,290.9
methoxycarbonyl,C=CC(N)C(=O)OCC(=O)OC,C=C[CH]N + COC(=O)CO[C]=O,304.0
trifluoromethyl,C=CC(N)C(=O)OCC(F)(F)F,C=C[CH]N + O=[C]OCC(F)(F)F,303.1
nitro,C=CC(N)C(=O)OC[N+](=O)[O-],C=C[CH]N + O=[C]OC[N+](=O)[O-],311.6
vinyl,C=CCOC(=O)C(N)C=C,C=CCO[C]=O + C=C[CH]N,296.7
bromo,C=CC(N)C(=O)OCBr,C=C[CH]N + O=[C]OCBr,297.6
acetyl,C=CC(N)C(=O)OCC(C)=O,C=C[CH]N + CC(=O)CO[C]=O,304.0
ethynyl,C#CCOC(=O)C(N)C=C,C#CCO[C]=O + C=C[CH]N,298.7
ethyl,C=CC(N)C(=O)OCCC,C=C[CH]N + CCCO[C]=O,295.7
carbamoyl,C=CC(N)C(=O)OCC(N)=O,C=C[CH]N + NC(=O)CO[C]=O,297.9
methyl,C=CC(N)C(=O)OCC,C=C[CH]N + CCO[C]=O,295.5
acetoxy,C=CC(N)C(=O)OCOC(C)=O,C=C[CH]N + CC(=O)OCO[C]=O,297.3
fluoro,C=CC(N)C(=O)OCF,C=C[CH]N + O=[C]OCF,296.8
mercapto,C=CC(N)C(=O)OCS,C=C[CH]N + O=[C]OCS,299.7
methylsulfonyl,C=CC(N)C(=O)OCS(C)(=O)=O,C=C[CH]N + CS(=O)(=O)CO[C]=O,305.3
cyclopropyl,C=CC(N)C(=O)OCC1CC1,C=C[CH]N + O=[C]OCC1CC1,295.7
acetamido,C=CC(N)C(=O)OCNC(C)=O,C=C[CH]N + CC(=O)NCO[C]=O,298.8
carboxy,C=CC(N)C(=O)OCC(=O)O,C=C[CH]N + O=[C]OCC(=O)O,304.6
phenyl,C=CC(N)C(=O)OCc1ccccc1,C=C[CH]N + O=[C]OCc1ccccc1,296.8
methoxy,C=CC(N)C(=O)OCOC,C=C[CH]N + COCO[C]=O,290.1
dimethylamino,C=CC(N)C(=O)OCN(C)C,C=C[CH]N + CN(C)CO[C]=O,284.5

substituent,molecule,product,bond dissociation enthalpy (kJ/mol)
benzyl,C#Cc1cccc(Cc2ccccc2)c1,C#Cc1c[c]cc(Cc2ccccc2)c1 + [H],471.6
methylsulfonyl,C#Cc1cccc(S(C)(=O)=O)c1,C#Cc1c[c]cc(S(C)(=O)=O)c1 + [H],474.5
carboxy,C#Cc1cccc(C(=O)O)c1,C#Cc1c[c]cc(C(=O)O)c1 + [H],474.2
methoxy,C#Cc1cccc(OC)c1,C#Cc1c[c]cc(OC)c1 + [H],472.3
bromo,C#Cc1cccc(Br)c1,C#Cc1c[c]cc(Br)c1 + [H],473.0
hydroxymethyl,C#Cc1cccc(CO)c1,C#Cc1c[c]cc(CO)c1 + [H],471.9
chloro,C#Cc1cccc(Cl)c1,C#Cc1c[c]cc(Cl)c1 + [H],473.4
vinyl,C#Cc1cccc(C=C)c1,C#Cc1c[c]cc(C=C)c1 + [H],472.1
formyl,C#Cc1cccc(C=O)c1,C#Cc1c[c]cc(C=O)c1 + [H],473.2
acetoxy,C#Cc1cccc(OC(C)=O)c1,C#Cc1c[c]cc(OC(C)=O)c1 + [H],473.5
methylthio,C#Cc1cccc(SC)c1,C#Cc1c[c]cc(SC)c1 + [H],472.2
fluoro,C#Cc1cccc(F)c1,C#Cc1c[c]cc(F)c1 + [H],473.9
acetamido,C#Cc1cccc(NC(C)=O)c1,C#Cc1c[c]cc(NC(C)=O)c1 + [H],472.2
carbamoyl,C#Cc1cccc(C(N)=O)c1,C#Cc1c[c]cc(C(N)=O)c1 + [H],473.3
ethynyl,C#Cc1cccc(C#C)c1,C#Cc1c[c]cc(C#C)c1 + [H],473.4
acetyl,C#Cc1cccc(C(C)=O)c1,C#Cc1c[c]cc(C(C)=O)c1 + [H],472.6
ethyl,C#Cc1cccc(CC)c1,C#Cc1c[c]cc(CC)c1 + [H],471.6
hydroxy,C#Cc1cccc(O)c1,C#Cc1c[c]cc(O)c1 + [H],472.7
isopropyl,C#Cc1cccc(C(C)C)c1,C#Cc1c[c]cc(C(C)C)c1 + [H],471.4
dimethylamino,C#Cc1cccc(N(C)C)c1,C#Cc1c[c]cc(N(C)C)c1 + [H],470.5
nitro,C#Cc1cccc([N+](=O)[O-])c1,C#Cc1c[c]cc([N+](=O)[O-])c1 + [H],475.9
amino,C#Cc1cccc(N)c1,C#Cc1c[c]cc(N)c1 + [H],471.6
aminomethyl,C#Cc1cccc(CN)c1,C#Cc1c[c]cc(CN)c1 + [H],471.1
methoxycarbonyl,C#Cc1cccc(C(=O)OC)c1,C#Cc1c[c]cc(C(=O)OC)c1 + [H],473.7
phenyl,C#Cc1cccc(-c2ccccc2)c1,C#Cc1c[c]cc(-c2ccccc2)c1 + [H],472.2
cyano,C#Cc1cccc(C#N)c1,C#Cc1c[c]cc(C#N)c1 + [H],475.4
tert-butyl,C#Cc1cccc(C(C)(C)C)c1,C#Cc1c[c]cc(C(C)(C)C)c1 + [H],471.1
mercapto,C#Cc1cccc(S)c1,C#Cc1c[c]cc(S)c1 + [H],472.5
cyclopropyl,C#Cc1cccc(C2CC2)c1,C#Cc1c[c]cc(C2CC2)c1 + [H],471.7
methyl,C#Cc1cccc(C)c1,C#Cc1c[c]cc(C)c1 + [H],471.6
trifluoromethyl,C#Cc1cccc(C(F)(F)F)c1,C#Cc1c[c]cc(C(F)(F)F)c1 + [H],475.0
H,ethynylbenzene (C#Cc1ccccc1),C#Cc1c[c]ccc1 + [H],472.2